Heats of reaction, calculated (gas phase, 298.15 K, ±0.5 kcal/mol):

reaction,type,ΔH (kcal/mol),Gibbs energy of reaction (kcal/mol)
CCCNC(C)=O + ClCl ⇌ CCC(Cl)NC(C)=O + Cl,chlorination of a saturated carbon,-31.9,-31.1
CCCNC(C)=O + O ⇌ CC(=O)O + CCCN,hydrolysis of the C(=O)-N bond,6.1,5.3
CCCNC(C)=O + C ⇌ CC + CCCNC=O,exchange of groups with methane,8.7,8.5
CCCN[N+](=O)[O-] + ClCl ⇌ CCC(Cl)N[N+](=O)[O-] + Cl,chlorination of a saturated carbon,-30.5,-29.7
CCCN[N+](=O)[O-] + ClCl ⇌ CC(Cl)CN[N+](=O)[O-] + Cl,chlorination of a saturated carbon,-31.9,-31.1
CCCN[N+](=O)[O-] + C ⇌ CC + CCN[N+](=O)[O-],exchange of groups with methane,2.7,2.1
CCCN[N+](=O)[O-] + C ⇌ CCC + CN[N+](=O)[O-],exchange of groups with methane,4.8,3.2
CCCOC + C ⇌ CC + CCOC,exchange of groups with methane,2.5,1.8
CCCOC + ClCl ⇌ COCCCCl + Cl,chlorination of a saturated carbon,-29.4,-28.9
CCCOC + ClCl ⇌ COCC(C)Cl + Cl,chlorination of a saturated carbon,-31.3,-30.8
CCCOC(C)=O + ClCl ⇌ CC(=O)OCC(C)Cl + Cl,chlorination of a saturated carbon,-30.6,-29.6
CCCOC(C)=O + O ⇌ CC(=O)O + CCCO,hydrolysis of the C(=O)-O bond,4.6,3.5
CCCOC(C)=O + C ⇌ CCC + COC(C)=O,exchange of groups with methane,5.4,3.9
CCCOC(C)=O + ClCl ⇌ CC(=O)OCCCCl + Cl,chlorination of a saturated carbon,-28.7,-27.9
CCCOC(C)=O + C ⇌ CC + CCCOC=O,exchange of groups with methane,9.8,9.7
CCCOc1ccccc1 + C ⇌ CCC + COc1ccccc1,exchange of groups with methane,5.9,4.4
CCCOc1ccccc1 + ClCl ⇌ CCCOc1cccc(Cl)c1 + Cl,chlorination of the aromatic ring,-29.7,-29.2
CCCOc1ccccc1 + ClCl ⇌ CCC(Cl)Oc1ccccc1 + Cl,chlorination of a saturated carbon,-32.8,-31.9
CCCOc1ccccc1 + ClCl ⇌ CCCOc1ccc(Cl)cc1 + Cl,chlorination of the aromatic ring,-29.1,-28.5
CCCOc1ccccc1 + C ⇌ CC + CCOc1ccccc1,exchange of groups with methane,2.7,1.8
CCCOc1ccccc1 + O[N+](=O)[O-] ⇌ CCCOc1ccc([N+](=O)[O-])cc1 + O,nitration of the aromatic ring with nitric acid,-31.9,-30.3
CCCOc1ccccc1 + ClCl ⇌ CC(Cl)COc1ccccc1 + Cl,chlorination of a saturated carbon,-30.8,-30.0
CCCOc1ccccc1 + O[N+](=O)[O-] ⇌ CCCOc1cccc([N+](=O)[O-])c1 + O,nitration of the aromatic ring with nitric acid,-31.2,-29.7
CCCP(C)C + ClCl ⇌ CP(C)CCCCl + Cl,chlorination of a saturated carbon,-29.0,-28.3
CCCP(C)C + C ⇌ CC + CCP(C)C,exchange of groups with methane,2.8,2.1
CCCP(C)C + ClCl ⇌ CCC(Cl)P(C)C + Cl,chlorination of a saturated carbon,-30.8,-29.8
CCCP(C)C + C ⇌ CCC + CP(C)C,exchange of groups with methane,1.5,0.9